Conformers (calculated, gas phase, atoms numbered as in the SMILES, hydrogens last, from a machine-learned potential, ±0.1 kcal/mol)

CC(=O)N/C=C/C=C/CO

| conformer | shape | energy above the lowest (kcal/mol) |
| --- | --- | --- |
| 1 | C1-C2-N4-C5 -178°; C2-N4-C5-C6 180°; C5-C6-C7-C8 -180°; C7-C8-C9-O10 120°; C8-C9-O10-H21 -55° | 0.00 |
| 2 | C1-C2-N4-C5 -178°; C2-N4-C5-C6 0°; C5-C6-C7-C8 -180°; C7-C8-C9-O10 119°; C8-C9-O10-H21 -52° | 1.98 |
| 3 | C1-C2-N4-C5 0°; C2-N4-C5-C6 180°; C5-C6-C7-C8 179°; C7-C8-C9-O10 -8°; C8-C9-O10-H21 -64° | 2.01 |
| 4 | C1-C2-N4-C5 0°; C2-N4-C5-C6 -180°; C5-C6-C7-C8 -180°; C7-C8-C9-O10 0°; C8-C9-O10-H21 -180° | 2.26 |
| 5 | C1-C2-N4-C5 -1°; C2-N4-C5-C6 -180°; C5-C6-C7-C8 180°; C7-C8-C9-O10 -124°; C8-C9-O10-H21 -169° | 2.67 |

CC(=O)N/C=C/C=C\CO

| conformer | shape | energy above the lowest (kcal/mol) |
| --- | --- | --- |
| 1 | C1-C2-N4-C5 178°; C2-N4-C5-C6 -179°; C5-C6-C7-C8 180°; C7-C8-C9-O10 120°; C8-C9-O10-H21 -51° | 0.00 |
| 2 | C1-C2-N4-C5 -179°; C2-N4-C5-C6 179°; C5-C6-C7-C8 178°; C7-C8-C9-O10 57°; C8-C9-O10-H21 46° | 0.33 |
| 3 | C1-C2-N4-C5 -177°; C2-N4-C5-C6 179°; C5-C6-C7-C8 178°; C7-C8-C9-O10 59°; C8-C9-O10-H21 43° | 0.34 |
| 4 | C1-C2-N4-C5 -178°; C2-N4-C5-C6 180°; C5-C6-C7-C8 179°; C7-C8-C9-O10 130°; C8-C9-O10-H21 171° | 1.27 |
| 5 | C1-C2-N4-C5 0°; C2-N4-C5-C6 -179°; C5-C6-C7-C8 -180°; C7-C8-C9-O10 119°; C8-C9-O10-H21 -53° | 1.38 |

CC(=O)N/C=C\C=C/CO

| conformer | shape | energy above the lowest (kcal/mol) |
| --- | --- | --- |
| 1 | C1-C2-N4-C5 -176°; C2-N4-C5-C6 -178°; C5-C6-C7-C8 -47°; C7-C8-C9-O10 102°; C8-C9-O10-H21 58°; hydrogen bond N4-H···O10 1.98 Å | 0.00 |
| 2 | C1-C2-N4-C5 -178°; C2-N4-C5-C6 179°; C5-C6-C7-C8 179°; C7-C8-C9-O10 120°; C8-C9-O10-H21 -56° | 1.73 |
| 3 | C1-C2-N4-C5 -175°; C2-N4-C5-C6 -179°; C5-C6-C7-C8 52°; C7-C8-C9-O10 133°; C8-C9-O10-H21 -62° | 2.34 |
| 4 | C1-C2-N4-C5 178°; C2-N4-C5-C6 -180°; C5-C6-C7-C8 178°; C7-C8-C9-O10 146°; C8-C9-O10-H21 176° | 2.68 |
| 5 | C1-C2-N4-C5 0°; C2-N4-C5-C6 -180°; C5-C6-C7-C8 180°; C7-C8-C9-O10 120°; C8-C9-O10-H21 -55° | 3.04 |

CC(=O)N/C=C\C=C\CO

| conformer | shape | energy above the lowest (kcal/mol) |
| --- | --- | --- |
| 1 | C1-C2-N4-C5 -178°; C2-N4-C5-C6 -180°; C5-C6-C7-C8 -179°; C7-C8-C9-O10 120°; C8-C9-O10-H21 -54° | 0.00 |
| 2 | C1-C2-N4-C5 -179°; C2-N4-C5-C6 179°; C5-C6-C7-C8 176°; C7-C8-C9-O10 -9°; C8-C9-O10-H21 -66° | 0.11 |
| 3 | C1-C2-N4-C5 -1°; C2-N4-C5-C6 -179°; C5-C6-C7-C8 -180°; C7-C8-C9-O10 120°; C8-C9-O10-H21 -55° | 1.21 |
| 4 | C1-C2-N4-C5 -174°; C2-N4-C5-C6 177°; C5-C6-C7-C8 36°; C7-C8-C9-O10 118°; C8-C9-O10-H21 -61° | 1.45 |
| 5 | C1-C2-N4-C5 0°; C2-N4-C5-C6 179°; C5-C6-C7-C8 179°; C7-C8-C9-O10 -7°; C8-C9-O10-H21 -67° | 1.53 |

CC(=O)N/C=C/C=C\Cl

| conformer | shape | energy above the lowest (kcal/mol) |
| --- | --- | --- |
| 1 | C1-C2-N4-C5 -178°; C2-N4-C5-C6 180°; C5-C6-C7-C8 -180° | 0.00 |
| 2 | C1-C2-N4-C5 0°; C2-N4-C5-C6 180°; C5-C6-C7-C8 -180° | 1.59 |
| 3 | C1-C2-N4-C5 -178°; C2-N4-C5-C6 -2°; C5-C6-C7-C8 179° | 2.61 |
| 4 | C1-C2-N4-C5 178°; C2-N4-C5-C6 -180°; C5-C6-C7-C8 2° | 3.95 |
| 5 | C1-C2-N4-C5 0°; C2-N4-C5-C6 0°; C5-C6-C7-C8 180° | 4.62 |

CC(=O)N/C=C\C=C/Cl

| conformer | shape | energy above the lowest (kcal/mol) |
| --- | --- | --- |
| 1 | C1-C2-N4-C5 178°; C2-N4-C5-C6 -179°; C5-C6-C7-C8 -180° | 0.00 |
| 2 | C1-C2-N4-C5 0°; C2-N4-C5-C6 -180°; C5-C6-C7-C8 -180° | 1.05 |
| 3 | C1-C2-N4-C5 -179°; C2-N4-C5-C6 178°; C5-C6-C7-C8 49° | 1.38 |
| 4 | C1-C2-N4-C5 1°; C2-N4-C5-C6 179°; C5-C6-C7-C8 52° | 3.43 |
| 5 | C1-C2-N4-C5 169°; C2-N4-C5-C6 49°; C5-C6-C7-C8 175° | 4.31 |